Computed enthalpies of homolysis (isolated molecules, 298.15 K, ±0.03 eV):

**CC(=O)Nc1nccc(C(=O)OCF)n1**

{"bond": "C-C", "radicals_formed": "[CH3] + O=[C]Nc1nccc(C(=O)OCF)n1", "enthalpy_of_homolysis_ev": 3.875}
{"bond": "C-N", "radicals_formed": "C[C]=O + [NH]c1nccc(C(=O)OCF)n1", "enthalpy_of_homolysis_ev": 4.025}
{"bond": "C-N", "radicals_formed": "CC([NH])=O + O=C(OCF)c1ccn[c]n1", "enthalpy_of_homolysis_ev": 4.926}
{"bond": "C-C", "radicals_formed": "CC(=O)Nc1n[c]ccn1 + O=[C]OCF", "enthalpy_of_homolysis_ev": 4.268}
{"bond": "C-O", "radicals_formed": "CC(=O)Nc1nccc([C]=O)n1 + [O]CF", "enthalpy_of_homolysis_ev": 4.142}
{"bond": "C-O", "radicals_formed": "CC(=O)Nc1nccc(C([O])=O)n1 + [CH2]F", "enthalpy_of_homolysis_ev": 4.096}
{"bond": "C-F", "radicals_formed": "[CH2]OC(=O)c1ccnc(NC(C)=O)n1 + [F]", "enthalpy_of_homolysis_ev": 4.948}
{"bond": "C-H", "radicals_formed": "[CH2]C(=O)Nc1nccc(C(=O)OCF)n1 + [H]", "enthalpy_of_homolysis_ev": 4.244}
{"bond": "N-H", "radicals_formed": "CC(=O)[N]c1nccc(C(=O)OCF)n1 + [H]", "enthalpy_of_homolysis_ev": 4.686}
{"bond": "C-H", "radicals_formed": "CC(=O)Nc1n[c]cc(C(=O)OCF)n1 + [H]", "enthalpy_of_homolysis_ev": 4.666}
{"bond": "C-H", "radicals_formed": "CC(=O)Nc1nc[c]c(C(=O)OCF)n1 + [H]", "enthalpy_of_homolysis_ev": 5.104}
{"bond": "C-H", "radicals_formed": "CC(=O)Nc1nccc(C(=O)O[CH]F)n1 + [H]", "enthalpy_of_homolysis_ev": 4.398}

**CC(=O)Nc1nccc(C=CBr)n1**

{"bond": "C-C", "radicals_formed": "[CH3] + O=[C]Nc1nccc(C=CBr)n1", "enthalpy_of_homolysis_ev": 3.831}
{"bond": "C-N", "radicals_formed": "C[C]=O + [NH]c1nccc(C=CBr)n1", "enthalpy_of_homolysis_ev": 4.001}
{"bond": "C-N", "radicals_formed": "CC([NH])=O + BrC=Cc1ccn[c]n1", "enthalpy_of_homolysis_ev": 4.891}
{"bond": "C-C", "radicals_formed": "CC(=O)Nc1n[c]ccn1 + [CH]=CBr", "enthalpy_of_homolysis_ev": 4.867}
{"bond": "C-Br", "radicals_formed": "[CH]=Cc1ccnc(NC(C)=O)n1 + [Br]", "enthalpy_of_homolysis_ev": 3.502}
{"bond": "C-H", "radicals_formed": "[CH2]C(=O)Nc1nccc(C=CBr)n1 + [H]", "enthalpy_of_homolysis_ev": 4.260}
{"bond": "N-H", "radicals_formed": "CC(=O)[N]c1nccc(C=CBr)n1 + [H]", "enthalpy_of_homolysis_ev": 4.649}
{"bond": "C-H", "radicals_formed": "CC(=O)Nc1n[c]cc(C=CBr)n1 + [H]", "enthalpy_of_homolysis_ev": 4.649}
{"bond": "C-H", "radicals_formed": "CC(=O)Nc1nc[c]c(C=CBr)n1 + [H]", "enthalpy_of_homolysis_ev": 5.028}
{"bond": "C-H", "radicals_formed": "CC(=O)Nc1nccc([C]=CBr)n1 + [H]", "enthalpy_of_homolysis_ev": 4.659}
{"bond": "C-H", "radicals_formed": "CC(=O)Nc1nccc(C=[C]Br)n1 + [H]", "enthalpy_of_homolysis_ev": 4.771}